Isomers, computed (gas phase, 298.15 K, machine-learned potential, ±1 kJ/mol):

C11H12F2:

| isomer | relative enthalpy (kJ/mol) |
| --- | --- |
| C/C(=C/c1ccc(C)cc1)C(F)F | 3.1 |
| C/C(=C\c1ccc(C)cc1)C(F)F | 0.0 |

C8H14FOP:

| isomer | relative enthalpy (kJ/mol) |
| --- | --- |
| C=C(CO/C=C/CF)P(C)C | 0.0 |
| C=C(CO/C=C\CF)P(C)C | 5.1 |

C11H13NO4:

| isomer | relative enthalpy (kJ/mol) |
| --- | --- |
| C=C[C@H]1OC[C@H](C(C)=O)[C@@H](C#N)[C@@H]1C(=O)O | 0.0 |
| C=C[C@H]1OC[C@H](C(C)=O)[C@@H](C#N)[C@H]1C(=O)O | 5.2 |
| C=C[C@H]1OC[C@H](C(C)=O)[C@H](C#N)[C@H]1C(=O)O | 6.2 |
| C=C[C@H]1OC[C@H](C(C)=O)[C@H](C#N)[C@@H]1C(=O)O | 8.1 |